Isomers, computed (isolated molecules, 298.15 K, ±0.3 kcal/mol)

C14H14O2

isomer: relative enthalpy (kcal/mol)
- C#CC[C@H]1C(=O)OC[C@H]1c1ccc(C)cc1: 0.2
- C#CC[C@H]1C(=O)OC[C@@H]1c1ccc(C)cc1: 0.0

C17H25N3OS

- c1cc(O[C@]23CC[C@H]4NCCCC[C@H]4[C@H]2CCSC3)cnn1: 2.7
- c1cc(O[C@]23CC[C@@H]4NCCCC[C@H]4[C@@H]2CCSC3)cnn1: 0.0
- c1cc(O[C@]23CC[C@H]4NCCCC[C@@H]4[C@H]2CCSC3)cnn1: 4.5
- c1cc(O[C@]23CC[C@H]4NCCCC[C@H]4[C@@H]2CCSC3)cnn1: 2.8

C18H24N2OS2

- CSc1cccc(/C=N/[C@H]2SCC[C@H]3CC[C@H](NC(C)=O)[C@@H]32)c1: 2.3
- CSc1cccc(/C=N/[C@H]2SCC[C@@H]3CC[C@H](NC(C)=O)[C@@H]32)c1: 1.3
- CSc1cccc(/C=N/[C@H]2SCC[C@H]3CC[C@@H](NC(C)=O)[C@@H]32)c1: 1.3
- CSc1cccc(/C=N/[C@H]2SCC[C@H]3CC[C@@H](NC(C)=O)[C@H]32)c1: 0.0